**Reaction enthalpies from bond strengths, computed (gas phase, 298.15 K, bond dissociation enthalpies in kJ/mol, ±2 kJ/mol)**

O=CC=CC1CCC1 + hydrogen peroxide, OO → O=CC(O)=CC1CCC1 + water, O
Broken: C-H in O=CC=CC1CCC1 472.4, O-O in hydrogen peroxide, OO 209.5
Formed: C-O in O=CC(O)=CC1CCC1 485.2, H-O in water, O 496.4
ΔH = 681.9 - 981.6 = -299.7 kJ/mol

O=CC=CC1CO1 + chlorine, ClCl → O=CC=CC1(Cl)CO1 + hydrogen chloride, Cl
Broken: C-H in O=CC=CC1CO1 370.8, Cl-Cl in chlorine, ClCl 242.0
Formed: C-Cl in O=CC=CC1(Cl)CO1 298.3, H-Cl in hydrogen chloride, Cl 431.1
ΔH = 612.8 - 729.4 = -116.6 kJ/mol